**Bond dissociation enthalpies of C=CC(OCC=Cc1ccc(C)cc1)C1CCC1 (computed, isolated molecules, 298.15 K, ±0.03 eV)**

bond: radicals formed | bond dissociation enthalpy (eV)
C-O: C=CC([O])C1CCC1 + [CH2]C=Cc1ccc(C)cc1 | 2.914
C-O: C=C[CH]C1CCC1 + Cc1ccc(C=CC[O])cc1 | 3.187
C-C: C=C[CH]OCC=Cc1ccc(C)cc1 + [CH]1CCC1 | 3.196
C-H: C=CC(O[CH]C=Cc1ccc(C)cc1)C1CCC1 + hydrogen atom, [H] | 3.307
C-H: C=C[C](OCC=Cc1ccc(C)cc1)C1CCC1 + hydrogen atom, [H] | 3.667
C-H: [CH2]c1ccc(C=CCOC(C=C)C2CCC2)cc1 + hydrogen atom, [H] | 3.820
C-C: vinyl radical, [CH]=C + Cc1ccc(C=CCO[CH]C2CCC2)cc1 | 4.177
C-C: [CH2]OC(C=C)C1CCC1 + [CH]=Cc1ccc(C)cc1 | 4.245
C-H: C=CC(OCC=Cc1ccc(C)cc1)[C]1CCC1 + hydrogen atom, [H] | 4.326
C-H: C=CC(OCC=Cc1ccc(C)cc1)C1C[CH]C1 + hydrogen atom, [H] | 4.341
C-H: C=CC(OCC=Cc1ccc(C)cc1)C1[CH]CC1 + hydrogen atom, [H] | 4.360
C-H: C=CC(OCC=[C]c1ccc(C)cc1)C1CCC1 + hydrogen atom, [H] | 4.468
C-C: C=CC(OCC=Cc1cc[c]cc1)C1CCC1 + methyl radical, [CH3] | 4.491
C-H: C=[C]C(OCC=Cc1ccc(C)cc1)C1CCC1 + hydrogen atom, [H] | 4.736
C-H: C=CC(OC[C]=Cc1ccc(C)cc1)C1CCC1 + hydrogen atom, [H] | 4.739
C-H: [CH]=CC(OCC=Cc1ccc(C)cc1)C1CCC1 + hydrogen atom, [H] | 4.820
C-H: C=CC(OCC=Cc1[c]cc(C)cc1)C1CCC1 + hydrogen atom, [H] | 4.856
C-H: C=CC(OCC=Cc1c[c]c(C)cc1)C1CCC1 + hydrogen atom, [H] | 4.884
C-C: [CH]=CCOC(C=C)C1CCC1 + Cc1cc[c]cc1 | 5.104